Computed vibrations (gas phase, harmonic):

C=CC[C@H](O)CB(O)O, C5H11BO3

Harmonic vibrations (cm^-1): 53, 57, 83, 121, 153, 268, 297, 322, 384, 413, 426, 462, 489, 560, 627, 689, 768, 798, 839, 860, 946, 952, 989, 1030, 1033, 1040, 1101, 1123, 1132, 1180, 1236, 1270, 1298, 1315, 1328, 1388, 1406, 1422, 1449, 1455, 1460, 1482, 1692, 3004, 3024, 3036, 3087, 3094, 3136, 3146, 3237, 3727, 3833, 3851
Zero-point energy: 4.561 eV
Entropy at 298.15 K (vibrations below 60 cm^-1 counted as 60): 419.5 J/(mol K)
Rotational constants (GHz): 4.090, 0.685, 0.626

C=CC[C@H](O)CC1CCC1, C9H16O

Harmonic vibrations (cm^-1): 44, 72, 82, 99, 138, 190, 223, 286, 355, 388, 403, 438, 445, 575, 652, 665, 762, 792, 864, 881, 908, 935, 943, 944, 954, 968, 994, 1024, 1028, 1055, 1084, 1134, 1147, 1172, 1204, 1225, 1257, 1261, 1265, 1269, 1272, 1284, 1300, 1313, 1327, 1353, 1393, 1414, 1442, 1455, 1474, 1480, 1485, 1490, 1517, 1688, 2976, 3022, 3041, 3045, 3048, 3063, 3066, 3076, 3104, 3109, 3112, 3129, 3139, 3147, 3237, 3796
Zero-point energy: 6.380 eV
Entropy at 298.15 K (vibrations below 60 cm^-1 counted as 60): 434.1 J/(mol K)
Rotational constants (GHz): 2.654, 0.659, 0.593

C=CC[C@H](O)CC=O, C6H10O2

Harmonic vibrations (cm^-1): 67, 81, 104, 158, 202, 228, 359, 385, 432, 476, 537, 625, 689, 783, 847, 934, 940, 960, 969, 1022, 1041, 1081, 1122, 1156, 1226, 1257, 1282, 1324, 1339, 1341, 1400, 1422, 1435, 1455, 1462, 1493, 1696, 1768, 2945, 2999, 3026, 3042, 3071, 3092, 3138, 3146, 3236, 3793
Zero-point energy: 4.128 eV
Entropy at 298.15 K (vibrations below 60 cm^-1 counted as 60): 390.8 J/(mol K)
Rotational constants (GHz): 3.976, 1.115, 0.940

C=CC[C@H](O)CCC, C7H14O

Harmonic vibrations (cm^-1): 65, 79, 89, 130, 151, 248, 266, 310, 355, 392, 437, 476, 514, 674, 750, 860, 888, 904, 946, 950, 982, 1025, 1046, 1062, 1082, 1107, 1163, 1180, 1249, 1267, 1277, 1313, 1318, 1332, 1338, 1386, 1399, 1417, 1452, 1457, 1477, 1486, 1502, 1508, 1517, 1689, 2968, 3020, 3032, 3033, 3036, 3064, 3088, 3090, 3110, 3114, 3139, 3147, 3236, 3798
Zero-point energy: 5.417 eV
Entropy at 298.15 K (vibrations below 60 cm^-1 counted as 60): 408.7 J/(mol K)
Rotational constants (GHz): 6.373, 0.803, 0.756